Bond lengths and angles (calculated, gas phase, atoms numbered as in the SMILES, hydrogens last)

**COc1nnc([C@@H](O)CS[C@@H]2C[C@@H](CN)CN2)n1CCO**

bond: length (Å)
C1-O2: 1.432
O2-C3: 1.334
C3:N4: 1.300
N4:N5: 1.391
N5:C6: 1.305
C6-C7: 1.498
C7-O8: 1.409
C7-C9: 1.534
C9-S10: 1.806
S10-C11: 1.845
C11-C12: 1.531
C12-C13: 1.527
C13-C14: 1.514
C14-N15: 1.461
C13-C16: 1.518
C16-N17: 1.476
C6:N18: 1.377
N18-C19: 1.453
C19-C20: 1.520
C20-O21: 1.426
N18:C3: 1.360
N17-C11: 1.469
C1-H22: 1.087
C1-H23: 1.087
C1-H24: 1.084
C7-H25: 1.095
O8-H26: 0.979
C9-H27: 1.090
C9-H28: 1.089
C11-H29: 1.088
C12-H30: 1.087
C12-H31: 1.094
C13-H32: 1.093
C14-H33: 1.097
C14-H34: 1.093
N15-H35: 1.014
N15-H36: 1.011
C16-H37: 1.095
C16-H38: 1.090
N17-H39: 1.009
C19-H40: 1.084
C19-H41: 1.090
C20-H42: 1.092
C20-H43: 1.086
O21-H44: 0.959

angle: value (degrees)
C1-O2-C3: 113.2
O2-C3-N4: 127.9
O2-C3-N18: 119.1
N4-C3-N18: 113.0
C3-N4-N5: 105.5
N4-N5-C6: 108.1
N5-C6-C7: 122.0
N5-C6-N18: 110.5
C7-C6-N18: 127.6
C6-C7-O8: 109.9
C6-C7-C9: 113.3
O8-C7-C9: 112.5
C7-C9-S10: 115.0
C9-S10-C11: 103.5

**COc1nnc([C@@H](O)CS[C@H]2C[C@@H](CN)CN2)n1CCO**

bond: length (Å)
C1-O2: 1.432
O2-C3: 1.332
C3:N4: 1.302
N4:N5: 1.395
N5:C6: 1.307
C6-C7: 1.510
C7-O8: 1.402
C7-C9: 1.530
C9-S10: 1.808
S10-C11: 1.814
C11-C12: 1.532
C12-C13: 1.525
C13-C14: 1.522
C14-N15: 1.462
C13-C16: 1.526
C16-N17: 1.479
C6:N18: 1.375
N18-C19: 1.458
C19-C20: 1.524
C20-O21: 1.409
N18:C3: 1.359
N17-C11: 1.485
C1-H22: 1.088
C1-H23: 1.084
C1-H24: 1.087
C7-H25: 1.093
O8-H26: 0.974
C9-H27: 1.089
C9-H28: 1.089
C11-H29: 1.089
C12-H30: 1.093
C12-H31: 1.088
C13-H32: 1.095
C14-H33: 1.096
C14-H34: 1.091
N15-H35: 1.010
N15-H36: 1.011
C16-H37: 1.090
C16-H38: 1.090
N17-H39: 1.014
C19-H40: 1.089
C19-H41: 1.084
C20-H42: 1.094
C20-H43: 1.090
O21-H44: 0.989

angle: value (degrees)
C1-O2-C3: 113.5
O2-C3-N4: 127.9
O2-C3-N18: 119.2
N4-C3-N18: 112.8
C3-N4-N5: 105.4
N4-N5-C6: 108.0
N5-C6-C7: 122.9
N5-C6-N18: 110.4
C7-C6-N18: 126.7
C6-C7-O8: 113.8
C6-C7-C9: 110.4
O8-C7-C9: 112.5
C7-C9-S10: 115.5
C9-S10-C11: 103.6

**COc1nnc([C@@H](O)CS[C@H]2C[C@H](CN)CN2)n1CCO**

bond: length (Å)
C1-O2: 1.437
O2-C3: 1.322
C3:N4: 1.308
N4:N5: 1.389
N5:C6: 1.306
C6-C7: 1.493
C7-O8: 1.426
C7-C9: 1.527
C9-S10: 1.806
S10-C11: 1.801
C11-C12: 1.522
C12-C13: 1.526
C13-C14: 1.536
C14-N15: 1.455
C13-C16: 1.531
C16-N17: 1.487
C6:N18: 1.378
N18-C19: 1.457
C19-C20: 1.527
C20-O21: 1.403
N18:C3: 1.362
N17-C11: 1.484
C1-H22: 1.088
C1-H23: 1.084
C1-H24: 1.088
C7-H25: 1.092
O8-H26: 0.961
C9-H27: 1.086
C9-H28: 1.089
C11-H29: 1.084
C12-H30: 1.093
C12-H31: 1.088
C13-H32: 1.092
C14-H33: 1.093
C14-H34: 1.093
N15-H35: 1.013
N15-H36: 1.011
C16-H37: 1.091
C16-H38: 1.091
N17-H39: 1.011
C19-H40: 1.088
C19-H41: 1.088
C20-H42: 1.091
C20-H43: 1.093
O21-H44: 0.981

angle: value (degrees)
C1-O2-C3: 114.3
O2-C3-N4: 128.0
O2-C3-N18: 119.5
N4-C3-N18: 112.4
C3-N4-N5: 105.8
N4-N5-C6: 107.9
N5-C6-C7: 122.2
N5-C6-N18: 110.6
C7-C6-N18: 127.0
C6-C7-O8: 112.1
C6-C7-C9: 114.5
O8-C7-C9: 105.5
C7-C9-S10: 114.8
C9-S10-C11: 103.0

**COc1nnc(/C=C/c2nsc3ccccc23)o1**

bond: length (Å)
C1-O2: 1.437
O2-C3: 1.312
C3:N4: 1.290
N4:N5: 1.403
N5:C6: 1.292
C6-C7: 1.438
C7=C8: 1.342
C8-C9: 1.458
C9:N10: 1.315
N10:S11: 1.652
S11:C12: 1.722
C12:C13: 1.400
C13:C14: 1.380
C14:C15: 1.408
C15:C16: 1.379
C16:C17: 1.405
C6:O18: 1.372
O18:C3: 1.343
C17:C9: 1.441
C17:C12: 1.404
C1-H19: 1.087
C1-H20: 1.083
C1-H21: 1.087
C7-H22: 1.081
C8-H23: 1.082
C13-H24: 1.080
C14-H25: 1.081
C15-H26: 1.080
C16-H27: 1.081

angle: value (degrees)
C1-O2-C3: 113.3
O2-C3-N4: 129.7
O2-C3-O18: 115.5
N4-C3-O18: 114.8
C3-N4-N5: 104.7
N4-N5-C6: 106.6
N5-C6-C7: 127.6
N5-C6-O18: 112.5
C7-C6-O18: 119.9
C6-C7-C8: 123.2
C7-C8-C9: 123.2
C8-C9-N10: 120.8
C8-C9-C17: 123.9
N10-C9-C17: 115.3